Computed vibrations (gas phase, harmonic)

**Cc1ccc(N(C(=O)O)[C@H]2CO2)cc1, C10H11NO3**

Frequencies (harmonic, cm-1): 23, 38, 59, 69, 80, 116, 178, 190, 291, 353, 366, 386, 415, 421, 491, 525, 555, 591, 627, 655, 697, 736, 778, 814, 829, 839, 849, 898, 965, 976, 986, 1010, 1041, 1066, 1080, 1102, 1126, 1142, 1166, 1180, 1196, 1238, 1243, 1295, 1311, 1335, 1362, 1419, 1434, 1438, 1469, 1497, 1502, 1538, 1559, 1626, 1662, 1795, 3040, 3108, 3118, 3130, 3178, 3179, 3200, 3210, 3215, 3218, 3806
Zero-point energy: 124.4 kcal/mol
Entropy at 298.15 K (vibrations below 60 cm^-1 counted as 60): 481.0 J/(mol K)
Rotational constants (GHz): 1.204, 0.479, 0.394

**Cc1ccc([C@H](Br)CCCF)cc1, C11H14BrF**

Frequencies (harmonic, cm-1): 18, 32, 39, 56, 69, 124, 163, 170, 218, 254, 304, 350, 363, 406, 412, 506, 526, 570, 601, 657, 727, 766, 783, 830, 849, 861, 892, 956, 961, 984, 997, 1009, 1040, 1065, 1071, 1119, 1127, 1138, 1183, 1204, 1225, 1241, 1249, 1265, 1294, 1330, 1335, 1356, 1399, 1400, 1418, 1431, 1449, 1475, 1483, 1496, 1502, 1533, 1555, 1625, 1665, 3040, 3043, 3051, 3063, 3090, 3100, 3107, 3117, 3122, 3129, 3169, 3170, 3186, 3188
Zero-point energy: 141.1 kcal/mol
Entropy at 298.15 K (vibrations below 60 cm^-1 counted as 60): 500.6 J/(mol K)
Rotational constants (GHz): 0.904, 0.317, 0.263

**O=C(OCC(F)F)c1ccccc1, C9H8F2O2**

Frequencies (harmonic, cm-1): 36, 43, 55, 90, 160, 170, 254, 306, 348, 410, 437, 445, 489, 515, 590, 624, 694, 699, 723, 820, 828, 868, 924, 961, 1002, 1016, 1017, 1027, 1052, 1100, 1122, 1142, 1148, 1173, 1176, 1197, 1302, 1317, 1336, 1351, 1367, 1411, 1458, 1482, 1486, 1531, 1633, 1652, 1779, 3097, 3134, 3168, 3187, 3198, 3207, 3216, 3224
Zero-point energy: 98.9 kcal/mol
Entropy at 298.15 K (vibrations below 60 cm^-1 counted as 60): 446.7 J/(mol K)
Rotational constants (GHz): 2.253, 0.359, 0.330

**COC/N=C/CCl, C4H8ClNO**

Frequencies (harmonic, cm-1): 61, 72, 139, 165, 222, 251, 374, 384, 437, 664, 757, 859, 943, 989, 1028, 1087, 1117, 1158, 1188, 1210, 1232, 1282, 1335, 1366, 1410, 1477, 1482, 1498, 1504, 1519, 1726, 3016, 3030, 3079, 3090, 3095, 3105, 3149, 3176
Zero-point energy: 76.7 kcal/mol
Entropy at 298.15 K (vibrations below 60 cm^-1 counted as 60): 381.3 J/(mol K)
Rotational constants (GHz): 4.370, 0.965, 0.834